**Conformers (computed, isolated molecules, atoms numbered as in the SMILES, hydrogens last, ±0.1 kcal/mol)**

**CON1CCC(S(C)(=O)=O)CC1**

| conformer | shape | relative energy (kcal/mol) |
| --- | --- | --- |
| 1 | C1-O2-N3-C4 122°; C5-C6-S7-C8 62°; O2 on N3 equatorial; S7 on C6 equatorial | 0.00 |
| 2 | C1-O2-N3-C4 -121°; C5-C6-S7-C8 64°; O2 on N3 equatorial; S7 on C6 equatorial | 0.06 |
| 3 | C1-O2-N3-C4 120°; C5-C6-S7-C8 63°; O2 on N3 axial; S7 on C6 equatorial | 0.57 |
| 4 | C1-O2-N3-C4 -123°; C5-C6-S7-C8 68°; O2 on N3 equatorial; S7 on C6 axial | 1.87 |
| 5 | C1-O2-N3-C4 -137°; C5-C6-S7-C8 179° | 5.66 |

**CON1CCC(S)CC1**

| conformer | shape | relative energy (kcal/mol) |
| --- | --- | --- |
| 1 | C1-O2-N3-C4 -122°; C5-C6-S7-H18 62°; O2 on N3 equatorial; S7 on C6 equatorial | 0.00 |
| 2 | C1-O2-N3-C4 -122°; C5-C6-S7-H18 -178°; O2 on N3 equatorial; S7 on C6 equatorial | 0.34 |
| 3 | C1-O2-N3-C4 -122°; C5-C6-S7-H18 -63°; O2 on N3 equatorial; S7 on C6 axial | 1.10 |
| 4 | C1-O2-N3-C4 -121°; C5-C6-S7-H18 64°; O2 on N3 equatorial; S7 on C6 axial | 1.32 |
| 5 | C1-O2-N3-C4 -61°; C5-C6-S7-H18 -178°; O2 on N3 equatorial; S7 on C6 axial | 6.30 |